## Calculated geometry (isolated molecules, Å, at the energy minimum)

### C=CC[C@@H](C)[C@@H]1C[C@@H]2[C@@H](C1)NC[C@@]2(C)N, C13H24N2

Rotational constants (GHz): 1.363, 0.290, 0.264

39
C=CC[C@@H](C)[C@@H]1C[C@@H]2[C@@H](C1)NC[C@@]2(C)N
H 1.3957 5.5158 0.8791
C 0.3972 -3.0441 -2.0218
H -1.8756 1.3725 2.2272
C 1.4565 3.4135 1.0431
H -0.2653 1.6735 -0.2965
H 0.4209 0.3899 2.3503
C -0.9884 2.0024 2.2722
H -1.5529 -0.5009 1.1354
H 1.9732 -1.8187 -2.5832
C -1.0956 -0.2824 0.1707
H 0.7303 -4.0089 -1.6390
H 1.3975 4.8346 2.5969
C -0.3556 -1.4778 -0.4084
H 0.1996 -1.9641 0.4042
H -2.2191 -2.9203 -2.9561
H -1.8860 0.0627 -0.4967
H -1.1847 2.9045 1.6913
C -0.9078 -2.6060 -1.2841
C -1.9668 -2.1199 -2.2625
H 2.3755 1.5914 1.6248
C 0.6985 -0.8462 -1.2826
C 1.4126 4.6534 1.5298
H 0.1963 -3.1655 -3.0895
H 0.2006 -0.3034 -2.1028
H -0.8212 -4.0741 0.1347
H -2.3208 -3.4905 -0.1033
N 1.4309 -2.0101 -1.7531
C 0.2439 1.2818 1.7371
C 1.3012 0.1790 -0.3442
H -2.8755 -1.8289 -1.7323
H 1.9311 0.9261 -0.8273
H 1.5916 2.4606 2.9331
C 0.0306 0.8056 0.2991
H -0.8428 2.3023 3.3105
H -1.6216 -1.2597 -2.8344
C 1.4889 2.1745 1.8839
H 1.4726 3.2772 -0.0334
N -1.4676 -3.7588 -0.5792
H 1.9017 -0.3409 0.4069

### C=CC[C@@H](C)[C@H]1C[C@@H]2NC[C@](C)(N)[C@@H]2C1, C13H24N2

Rotational constants (GHz): 1.020, 0.384, 0.346

39
C=CC[C@@H](C)[C@H]1C[C@@H]2NC[C@](C)(N)[C@@H]2C1
C 2.9451 -0.8177 0.6847
H 1.3844 -1.2695 2.7857
C -2.9946 0.9964 0.2622
H 1.4117 -1.6439 -0.2995
H -3.3865 -1.7733 -0.4440
H -1.5133 -2.6541 -2.6955
H 0.2379 1.0200 -2.3154
C 0.3446 0.1920 -1.6083
H -2.2558 -3.7004 -1.3661
C -2.1444 -2.7255 -1.8186
H 0.2139 -0.7369 -2.1634
H -0.7256 -0.5608 0.0968
H 3.1554 -1.7432 1.2222
N 0.9921 -0.6603 2.0770
H -4.0129 1.2005 -0.0709
C 0.0279 1.4210 0.4126
C -0.6637 0.3736 -0.4685
H 3.8972 -0.3386 0.4410
H -0.3832 1.4768 1.4214
H 0.3222 -0.0699 2.5542
C -2.0656 0.7618 -0.9260
C 1.5216 1.0691 0.3761
H -3.6503 0.0677 -2.1947
H 2.1273 1.9761 0.3630
H -3.0220 0.1234 0.9161
C 2.0712 0.1504 1.4966
H 3.2741 0.2377 3.2923
H -1.9825 1.7035 -1.4820
C -2.7618 -1.6536 -1.3229
H 3.6719 1.4857 2.1046
C -2.6546 -0.2750 -1.8979
C 2.8530 0.9208 2.5518
N 2.2162 -1.0770 -0.5506
C 1.7146 0.2493 -0.9408
H 2.2022 1.6231 3.0758
H -2.6631 1.8449 0.8593
H 2.4630 0.7122 -1.5856
H -2.0493 -0.3148 -2.8051
H -0.1183 2.4081 -0.0375

### C=CC[C@@H](C)[C@@H]1CCOc2c(ncc(F)c2CC(C)=O)C1, C17H22FNO2

Rotational constants (GHz): 0.487, 0.185, 0.160

43
C=CC[C@@H](C)[C@@H]1CCOc2c(ncc(F)c2CC(C)=O)C1
H -2.5314 -3.1373 1.3685
H -0.6479 -4.4215 -2.3958
C 1.1129 3.0995 1.7915
C 0.2961 5.2139 0.6067
F 3.5186 2.1860 3.0472
H 1.6044 -1.2961 -1.4997
C 1.1677 0.8605 0.6691
H 0.4480 5.7475 1.5448
C -0.3274 -1.4825 -0.5272
H -0.4272 -3.5599 -0.1172
C 1.7373 1.7626 1.5691
C -0.9050 -0.3936 -1.4329
H -4.2328 -1.4406 1.6784
C 2.9088 1.3614 2.1772
H -1.9585 -0.2401 -1.1948
H -2.6293 -4.0317 -1.0402
C 3.4759 0.1312 1.9028
C -2.9252 -2.6076 0.5059
C -0.3307 -3.3907 -2.2382
H 4.3933 -0.1704 2.3890
H -0.6813 -1.2740 0.4865
O 1.8442 3.7143 -0.4079
H -0.7363 -2.7970 -3.0584
O 0.0072 1.2778 0.0887
C 1.2023 -1.4325 -0.4912
N 2.9122 -0.7169 1.0476
C -0.8289 -2.8903 -0.8863
H -0.7221 1.7383 -1.7356
C -2.3581 -2.9943 -0.8232
H 0.7560 -3.3642 -2.3067
H 0.5165 5.8613 -0.2358
H 0.8203 0.8877 -1.7602
C 1.7724 -0.3808 0.4303
H -4.2744 -1.1249 -0.1414
C -0.1624 0.9195 -1.2876
H -0.7516 4.9115 0.5724
H -2.8106 -2.3838 -1.6087
H 1.6228 3.6314 2.5961
H -0.8464 -0.6905 -2.4836
H 1.5996 -2.3826 -0.1329
C -3.8574 -1.6745 0.6929
C 1.1597 3.9819 0.5511
H 0.0687 2.9922 2.0895

### C=CC[C@@H](C)[C@H]1CCOc2c(ncc(F)c2CC(C)=O)C1, C17H22FNO2

Rotational constants (GHz): 0.587, 0.160, 0.137

43
C=CC[C@@H](C)[C@H]1CCOc2c(ncc(F)c2CC(C)=O)C1
H -0.8837 -0.1005 -3.8921
H -0.5801 -5.1521 -2.3290
H -1.9228 -0.3691 -0.8130
H -0.6319 -5.4618 -4.1500
H 1.2427 -2.1386 -0.2389
H -2.0468 4.0224 3.2036
C 0.1389 2.1758 3.5772
N 2.3469 -0.8939 1.5338
O -0.8858 0.7631 1.3862
H -0.8472 1.8031 3.8598
H -0.1342 1.9974 -0.0882
C 2.1949 0.7409 3.2441
C 0.0861 -0.5846 -3.7682
C -0.9250 -3.4640 -3.5411
C -1.0121 -2.4417 -2.4501
H 1.0704 -1.9886 -2.5031
C 0.9142 1.1115 2.8739
C -0.9830 1.3291 0.0663
H 0.2598 -1.2006 -4.6491
H 3.8877 -0.5139 2.8685
H -0.9706 5.3608 2.7463
H 1.0207 0.1654 -1.3914
H -1.3244 0.8321 -1.9500
H 0.6442 2.4728 4.4974
C 2.8857 -0.2432 2.5651
O 0.5231 3.6092 1.6956
H -0.3913 -1.8579 0.3665
C 1.1092 -0.5749 1.1428
C 0.1347 -1.4206 -2.4924
F 2.7842 1.3554 4.2857
C 0.3828 0.4365 1.7781
C -1.0383 4.4282 3.2970
H -1.0142 -2.9602 -1.4896
H -1.8912 1.9290 0.0931
C 0.1892 -0.5321 -1.2356
C -1.0802 0.2911 -1.0322
H -0.8546 4.5991 4.3573
H 0.8514 0.1919 -3.7517
C -0.0606 3.4286 2.7390
C 0.5179 -1.3647 0.0115
C -0.7002 -4.7606 -3.3310
H -1.0434 -3.1125 -4.5600
H -1.9632 -1.9071 -2.5322

### C=CC[C@@](CO)(CC(C)(C)[C@@H](Cl)C(F)F)c1ccnnc1P(C)C, C17H26ClF2N2OP

Rotational constants (GHz): 0.284, 0.145, 0.131

50
C=CC[C@@](CO)(CC(C)(C)[C@@H](Cl)C(F)F)c1ccnnc1P(C)C
H 1.1085 -0.0436 -2.3403
H 3.2749 -3.5347 0.2143
C -2.2441 0.1444 -0.0226
H 2.0678 -1.3357 2.4638
C 2.7638 -1.4489 -0.2926
C 0.2103 0.8654 -0.5804
N -3.7296 -0.6218 -1.6552
H 0.5882 -3.3064 -0.2803
C 0.9099 0.0762 0.5543
H -4.5675 0.9791 1.4383
C -3.7402 1.4746 1.9424
H -3.0419 -1.0376 3.4714
F 4.5530 -2.7679 -1.0942
C 3.2878 -2.8400 -0.6236
C -2.8207 -1.1290 2.4080
C 1.5118 4.2572 -0.4311
H 0.6436 1.6426 -2.5541
H -3.7165 -1.4244 1.8647
P -2.1982 0.4914 1.8133
H -3.5837 2.4617 1.5083
H 2.4716 2.1595 -1.2789
C 1.0834 0.9291 -1.8486
O 2.4332 1.2532 -1.5976
H -3.0550 -0.6840 -3.5787
N -3.4447 -0.3183 -0.3939
H -0.6235 2.8416 -0.8484
Cl 4.0098 -0.6696 0.7322
H -3.9693 1.6026 3.0004
H 1.7978 2.8233 1.0578
H 0.4622 -2.0328 2.2391
C 1.4647 -1.9673 1.8159
H 0.3065 -2.0096 -1.4305
C 1.3737 -1.3954 0.3944
H -2.0519 -1.8922 2.2877
H -0.6355 -2.0924 0.0584
H 2.7709 -0.8804 -1.2179
H 2.3783 4.8394 -0.1521
H -0.6463 2.2701 0.8187
H 0.2371 0.1040 1.4114
C -1.1796 0.3277 -0.9429
F 2.5434 -3.3680 -1.6343
H 0.9124 4.6192 -1.2569
C 1.1791 3.1444 0.2274
H -0.8029 0.1400 -3.0658
C -2.7799 -0.4363 -2.5626
H 1.7861 0.6508 0.8521
C -0.0357 2.3244 -0.0854
C 0.3542 -2.2477 -0.3699
H 1.8917 -2.9707 1.8227
C -1.5089 0.0326 -2.2582

### C=CC[C@@](CO)(CC(C)(C)[C@H](Cl)C(F)F)c1ccnnc1P(C)C, C17H26ClF2N2OP

Rotational constants (GHz): 0.246, 0.164, 0.139

50
C=CC[C@@](CO)(CC(C)(C)[C@H](Cl)C(F)F)c1ccnnc1P(C)C
H -4.5013 2.4896 0.6310
H -0.5718 0.0262 2.9328
H 2.4087 -0.5232 1.5096
C -4.0640 1.5051 0.7978
H 2.9936 -1.1773 -0.7992
C -2.9842 1.4800 -1.7861
F 1.3532 3.4413 -0.9473
C 0.3717 -0.2114 1.0003
C 2.9781 -0.1771 -1.2234
C -2.0877 -0.3696 0.1179
H -0.3125 -0.5261 -2.2365
C 1.5398 -3.1339 2.9818
C 2.0881 2.8516 -1.9265
H -3.4022 2.4630 -2.0028
H -2.1332 1.3213 -2.4489
C 1.5177 -1.1495 1.4500
C 1.5327 0.3005 -1.4029
H 1.1669 -1.0873 -3.0243
C 0.8876 0.7784 -0.0768
H -4.7243 0.7312 0.4120
C -2.0687 -3.0282 0.2076
H 3.5465 0.4815 -0.5720
H 0.4042 1.7501 -2.5400
H 1.1735 -1.1871 3.6321
H 0.0481 1.4294 -0.3237
H 0.9128 2.0538 3.1792
F 3.3398 2.6866 -1.4404
O 1.1321 1.1966 2.8137
C 0.7258 -0.8178 -2.0667
H -3.7306 0.7082 -1.9662
Cl 2.1542 1.1848 -3.9704
H 0.7243 -1.7061 -1.4392
H 2.1386 3.5420 -2.7660
H -3.9309 1.3705 1.8707
H -0.0829 -2.9327 0.9602
H -2.1215 -4.1082 0.2291
P -2.4318 1.4603 -0.0360
C -0.0357 0.6519 2.2130
C 1.3649 -1.8279 2.7806
H 3.4844 -0.2249 -2.1861
H 1.6099 1.4139 0.4374
C -0.9246 -2.3573 0.6141
H -0.7027 1.4469 1.8806
N -3.1600 -2.4148 -0.2358
N -3.1523 -1.0889 -0.2669
H 1.7624 -3.8083 2.1632
H 1.7151 -1.8989 0.6831
C 1.4549 1.5282 -2.3513
H 1.4784 -3.5645 3.9706
C -0.8852 -0.9720 0.5671